Computed conformers of COC(=O)C(O)O (gas phase, atoms numbered as in the SMILES, hydrogens last, ±0.004 eV)

conformer	shape	ΔE (eV)
1	C1-O2-C3-O4 2°; O2-C3-C5-O6 -157°; C3-C5-O6-H12 -34°; C3-C5-O7-H13 177°; hydrogen bond O6-H···O4 2.20 Å	0.000
2	C1-O2-C3-O4 2°; O2-C3-C5-O6 -155°; C3-C5-O6-H12 -22°; C3-C5-O7-H13 72°; hydrogen bond O6-H···O4 2.11 Å	0.022